# Torsional profiles, computed (gas phase, the rest relaxed at each angle, atoms numbered as in the SMILES, hydrogens last, from a machine-learned potential, ±0.1 kcal/mol)

## C=C(C)[C@@H]1CCCO1

| C1-C2-C4-C5 angle (degrees) | torsional energy (kcal/mol) |
| --- | --- |
| -150 | 1.7 |
| -120 | 0.1 |
| -90 | 0.5 |
| -60 | 2.4 |
| -30 | 1.4 |
| 0 | 1.2 |
| 30 | 3.0 |
| 60 | 2.9 |
| 90 | 1.0 |
| 120 | 0.1 |
| 150 | 2.3 |
| 180 | 4.1 |

## CC(=O)Oc1cccc(C)c1

| C2-O4-C5-C6 angle (degrees) | torsional energy (kcal/mol) |
| --- | --- |
| -150 | 0.5 |
| -120 | 0.0 |
| -90 | 0.1 |
| -60 | 0.1 |
| -30 | 0.7 |
| 0 | 1.2 |
| 30 | 0.7 |
| 60 | 0.1 |
| 90 | 0.1 |
| 120 | 0.0 |
| 150 | 0.5 |
| 180 | 1.3 |